Conformers (calculated, gas phase, atoms numbered as in the SMILES, hydrogens last, ±0.1 kcal/mol):

C(=C\Oc1ccccc1)/Cc1ccncc1

conformer: shape | energy above the lowest (kcal/mol)
1: C1-C2-O3-C4 154°; C2-O3-C4-C5 154°; C2-C1-C10-C11 -112°; C1-C10-C11-C12 -131° | 0.00
2: C1-C2-O3-C4 -147°; C2-O3-C4-C5 25°; C2-C1-C10-C11 -118°; C1-C10-C11-C12 -115° | 0.03
3: C1-C2-O3-C4 -2°; C2-O3-C4-C5 -92°; C2-C1-C10-C11 116°; C1-C10-C11-C12 -65° | 0.46

C#CC[C@H]1CCO1

1: C2-C3-C4-C5 73° | 0.00
2: C2-C3-C4-C5 -44° | 0.34
3: C2-C3-C4-C5 -173° | 1.31

CC(=O)[C@H]1CCCC[C@H]1OC(=O)c1ccns1

1: C1-C2-C4-C5 130°; C8-C9-O10-C11 -155°; C9-O10-C11-O12 0°; O10-C11-C13-C14 -180°; C2 on C4 axial; O10 on C9 equatorial | 0.00
2: C1-C2-C4-C5 97°; C8-C9-O10-C11 -82°; C9-O10-C11-O12 -2°; O10-C11-C13-C14 179°; C2 on C4 axial; O10 on C9 equatorial | 0.34
3: C1-C2-C4-C5 94°; C8-C9-O10-C11 -156°; C9-O10-C11-O12 1°; O10-C11-C13-C14 2°; C2 on C4 axial; O10 on C9 equatorial | 0.40
4: C1-C2-C4-C5 94°; C8-C9-O10-C11 -83°; C9-O10-C11-O12 -4°; O10-C11-C13-C14 -5°; C2 on C4 axial; O10 on C9 equatorial | 0.79
5: C1-C2-C4-C5 151°; C8-C9-O10-C11 -158°; C9-O10-C11-O12 0°; O10-C11-C13-C14 -1°; C2 on C4 axial; O10 on C9 equatorial | 0.87

CC(=O)[C@H]1CCCC[C@@H]1OC(=O)c1ccns1

1: C1-C2-C4-C5 97°; C8-C9-O10-C11 84°; C9-O10-C11-O12 -3°; O10-C11-C13-C14 -179°; C2 on C4 equatorial; O10 on C9 equatorial | 0.00
2: C1-C2-C4-C5 93°; C8-C9-O10-C11 84°; C9-O10-C11-O12 -3°; O10-C11-C13-C14 -1°; C2 on C4 equatorial; O10 on C9 equatorial | 0.82
3: C1-C2-C4-C5 -84°; C8-C9-O10-C11 85°; C9-O10-C11-O12 2°; O10-C11-C13-C14 180°; C2 on C4 equatorial; O10 on C9 equatorial | 0.94
4: C1-C2-C4-C5 53°; C8-C9-O10-C11 160°; C9-O10-C11-O12 0°; O10-C11-C13-C14 -180°; C2 on C4 axial; O10 on C9 axial | 1.03
5: C1-C2-C4-C5 -82°; C8-C9-O10-C11 84°; C9-O10-C11-O12 1°; O10-C11-C13-C14 -2°; C2 on C4 equatorial; O10 on C9 equatorial | 1.09

CN(C)/C=N\N

1: C1-N2-C4-N5 -162°; C4-N5-N6-H14 155° | 0.00
2: C1-N2-C4-N5 151°; C4-N5-N6-H14 151° | 3.47

N/C=C/c1cccc(CCl)c1

1: H12-N1-C2-C3 149°; C2-C3-C4-C5 160°; C7-C8-C9-Cl10 -95° | 0.00
2: H12-N1-C2-C3 -17°; C2-C3-C4-C5 19°; C7-C8-C9-Cl10 -89° | 0.10
3: H12-N1-C2-C3 -149°; C2-C3-C4-C5 18°; C7-C8-C9-Cl10 90° | 0.13